Geometry and vibrations, computed (isolated molecules, Å, at the energy minimum)

O/N=C/C1(F)CCSCC1, C6H10FNOS:

Harmonic vibrations (cm^-1): 58, 101, 157, 186, 211, 260, 306, 341, 362, 417, 445, 462, 485, 493, 672, 690, 717, 771, 797, 926, 939, 948, 950, 980, 1020, 1045, 1089, 1132, 1167, 1186, 1234, 1271, 1286, 1298, 1315, 1349, 1377, 1411, 1444, 1464, 1471, 1477, 1481, 1704, 3037, 3059, 3062, 3065, 3095, 3114, 3121, 3124, 3127, 3841
Zero-point energy: 422 kJ/mol
Entropy at 298.15 K (vibrations below 60 cm^-1 counted as 60): 410.3 J/(mol K)
Rotational constants (GHz): 2.365, 0.635, 0.611

20
O/N=C/C1(F)CCSCC1
H -0.808 3.013 0.826
N 1.489 -1.984 0.639
F -1.624 -0.725 0.292
C -0.260 -0.374 0.272
H 0.039 -1.336 -1.599
C -0.141 0.969 0.981
H 1.250 -0.121 -1.210
H 0.916 1.238 1.025
C 0.184 -0.340 -1.180
H -0.502 0.845 2.005
C -0.928 2.073 0.292
H -1.990 1.829 0.270
H 2.761 -3.255 1.117
H -1.651 0.454 -2.004
C -0.586 0.685 -1.998
O 1.987 -2.905 1.564
S -0.351 2.370 -1.392
H 0.017 -1.688 2.050
H -0.235 0.683 -3.028
C 0.433 -1.431 1.078

O/N=C\C1(F)CCSCC1, C6H10FNOS:

Harmonic vibrations (cm^-1): 82, 102, 185, 199, 218, 264, 293, 373, 393, 410, 420, 478, 533, 586, 677, 716, 716, 786, 793, 874, 920, 935, 949, 949, 1013, 1039, 1090, 1139, 1157, 1180, 1236, 1270, 1286, 1315, 1326, 1355, 1374, 1381, 1407, 1468, 1473, 1477, 1483, 1713, 3047, 3048, 3061, 3065, 3116, 3117, 3130, 3131, 3188, 3844
Zero-point energy: 423 kJ/mol
Entropy at 298.15 K (vibrations below 60 cm^-1 counted as 60): 402.6 J/(mol K)
Rotational constants (GHz): 1.879, 0.817, 0.756

20
O/N=C\C1(F)CCSCC1
C 0.311 -0.620 -0.250
H -0.835 0.905 -1.205
C -0.124 0.222 2.098
H 0.302 0.792 2.921
N 1.896 0.110 -2.063
C 1.340 -0.780 -1.340
O 1.445 1.403 -1.759
C -1.010 -0.085 -0.791
S -1.656 1.064 1.643
H -1.327 -0.744 -1.602
H 1.777 -0.344 1.268
C -2.096 -0.027 0.274
F 0.064 -1.932 0.198
H 1.950 1.942 -2.371
H 1.667 -1.791 -1.546
H -3.014 0.374 -0.151
H 1.120 1.157 0.607
C 0.861 0.154 0.941
H -0.362 -0.776 2.464
H -2.309 -1.022 0.664

CCCC(=O)N(C)CBr, C6H12BrNO:

Harmonic vibrations (cm^-1): 43, 62, 83, 91, 120, 157, 159, 252, 304, 329, 358, 415, 480, 567, 588, 638, 760, 826, 895, 911, 921, 1003, 1070, 1107, 1125, 1144, 1157, 1194, 1260, 1267, 1320, 1338, 1342, 1392, 1421, 1432, 1454, 1470, 1498, 1501, 1510, 1510, 1516, 1525, 1752, 3021, 3035, 3041, 3062, 3065, 3094, 3115, 3118, 3120, 3136, 3186, 3223
Zero-point energy: 469 kJ/mol
Entropy at 298.15 K (vibrations below 60 cm^-1 counted as 60): 449.0 J/(mol K)
Rotational constants (GHz): 1.480, 0.605, 0.465

21
CCCC(=O)N(C)CBr
N -0.939 -0.717 1.227
C 0.262 0.479 -0.577
H -0.514 1.251 -0.607
C 1.418 1.580 -2.515
C -0.330 -0.797 -0.019
H 2.214 1.961 -1.876
H 0.649 2.350 -2.582
H -0.553 -2.323 2.529
H -1.569 0.440 2.807
C 0.847 0.281 -1.965
H 1.831 1.436 -3.512
C -1.344 -1.956 1.871
O -0.302 -1.846 -0.628
C -0.786 0.401 2.059
H 0.073 -0.105 -2.627
H -2.242 -1.776 2.458
H -0.717 1.329 1.512
H 1.619 -0.486 -1.921
Br 0.894 0.354 3.150
H 1.031 0.839 0.112
H -1.543 -2.695 1.105

C#C[C@@H]1C[C@@H](CO)CC[C@H]1Cc1ccccc1, C16H20O:

Harmonic vibrations (cm^-1): 27, 37, 54, 74, 76, 120, 142, 190, 214, 235, 263, 280, 291, 341, 346, 390, 408, 412, 456, 498, 499, 524, 546, 599, 629, 640, 646, 649, 712, 756, 792, 829, 841, 852, 860, 914, 928, 932, 954, 965, 987, 1004, 1008, 1018, 1034, 1050, 1069, 1078, 1085, 1100, 1113, 1127, 1144, 1168, 1173, 1184, 1198, 1220, 1237, 1240, 1288, 1295, 1314, 1326, 1331, 1344, 1352, 1365, 1374, 1381, 1390, 1392, 1396, 1407, 1430, 1486, 1487, 1494, 1495, 1502, 1519, 1533, 1632, 1654, 2167, 2999, 3000, 3010, 3014, 3020, 3027, 3030, 3041, 3068, 3081, 3085, 3102, 3104, 3166, 3169, 3184, 3193, 3206, 3461, 3839
Zero-point energy: 845 kJ/mol
Entropy at 298.15 K (vibrations below 60 cm^-1 counted as 60): 534.2 J/(mol K)
Rotational constants (GHz): 0.839, 0.248, 0.213

37
C#C[C@@H]1C[C@@H](CO)CC[C@H]1Cc1ccccc1
C 0.333 2.771 4.022
C 1.005 3.166 2.869
C 1.324 2.231 1.892
C 0.306 0.504 3.206
H 2.335 0.003 0.657
H 0.231 -1.460 -3.395
C -1.558 -0.943 -2.300
C 3.357 -0.457 -2.141
C 1.293 -0.105 0.961
H 0.753 -1.920 -1.023
H -0.532 1.118 5.083
C -0.080 -0.749 -2.631
H 0.088 3.497 4.784
H -1.343 -2.760 -1.130
H -2.966 -2.466 -1.737
C 0.400 0.058 -0.273
C 0.976 0.887 2.046
H 0.066 0.254 -3.041
C -1.070 -0.168 0.066
H -1.181 -1.167 0.501
C -1.972 -0.019 -1.155
H 1.285 4.202 2.734
H -2.099 -3.036 -3.814
C -0.014 1.436 4.189
H -2.137 -0.668 -3.189
H 1.174 -1.121 1.348
H -1.920 1.016 -1.505
H -1.376 0.538 0.839
O -1.578 -3.282 -3.048
H 0.516 1.082 -0.649
C 2.222 -0.671 -1.795
H 4.360 -0.284 -2.444
H 1.853 2.543 1.000
C 0.830 -0.895 -1.402
H 0.034 -0.535 3.342
C -1.903 -2.395 -1.989
H -3.013 -0.204 -0.879

C#C[C@@H]1C[C@H](CO)CC[C@@H]1Cc1ccccc1, C16H20O:

Harmonic vibrations (cm^-1): 28, 48, 53, 89, 104, 132, 167, 190, 217, 231, 279, 303, 341, 361, 363, 403, 411, 432, 447, 484, 529, 556, 593, 612, 629, 637, 652, 687, 712, 756, 771, 807, 824, 847, 860, 898, 914, 935, 946, 978, 988, 994, 1005, 1015, 1019, 1050, 1063, 1080, 1098, 1101, 1111, 1120, 1132, 1172, 1196, 1199, 1202, 1214, 1226, 1236, 1289, 1290, 1309, 1325, 1330, 1352, 1361, 1365, 1379, 1382, 1395, 1398, 1406, 1415, 1429, 1486, 1488, 1491, 1496, 1502, 1512, 1533, 1632, 1654, 2156, 3002, 3019, 3028, 3030, 3034, 3038, 3045, 3047, 3063, 3075, 3084, 3093, 3095, 3164, 3175, 3185, 3194, 3206, 3455, 3812
Zero-point energy: 847 kJ/mol
Entropy at 298.15 K (vibrations below 60 cm^-1 counted as 60): 522.5 J/(mol K)
Rotational constants (GHz): 1.001, 0.266, 0.240

37
C#C[C@@H]1C[C@H](CO)CC[C@@H]1Cc1ccccc1
C 1.979 -1.927 0.819
H 0.289 -2.829 2.574
O -0.556 -3.273 2.686
C -1.412 -1.251 -1.076
C 0.423 2.907 -1.528
C 2.997 2.913 -0.498
C 1.090 1.692 -1.358
C -1.155 -0.564 1.756
C 1.031 4.109 -1.188
C 1.058 -1.147 0.779
C -0.049 -0.185 0.759
H -0.595 -3.276 0.623
H 4.002 2.909 -0.098
H 0.374 0.774 1.071
H -3.032 -2.514 -0.401
C -0.647 -0.004 -0.648
H -0.581 2.909 -1.936
C -2.519 -1.604 -0.083
H -0.098 0.486 -2.657
H -0.707 -2.080 -1.179
C -1.265 -3.119 1.469
H 2.799 5.050 -0.409
H 2.910 0.776 -0.697
C 2.384 1.711 -0.839
H 0.500 5.040 -1.331
H 2.792 -2.611 0.847
H 1.138 -0.403 -1.780
H -3.265 -0.804 -0.093
H -2.842 -1.815 2.030
C 0.400 0.397 -1.689
H -1.824 0.297 1.833
H -2.012 -3.913 1.446
H -1.843 -1.086 -2.065
H -1.365 0.820 -0.557
C -1.991 -1.777 1.344
C 2.322 4.115 -0.671
H -0.730 -0.724 2.746

CC/C=C\C(=O)CCF, C7H11FO:

Harmonic vibrations (cm^-1): 31, 60, 76, 106, 134, 207, 230, 274, 321, 397, 410, 480, 595, 740, 751, 816, 820, 863, 934, 1010, 1023, 1045, 1076, 1089, 1098, 1133, 1145, 1229, 1262, 1307, 1313, 1337, 1350, 1406, 1429, 1456, 1474, 1492, 1506, 1514, 1526, 1670, 1738, 3043, 3043, 3056, 3084, 3084, 3112, 3128, 3134, 3142, 3146, 3172
Zero-point energy: 443 kJ/mol
Entropy at 298.15 K (vibrations below 60 cm^-1 counted as 60): 423.3 J/(mol K)
Rotational constants (GHz): 4.726, 0.632, 0.582

20
CC/C=C\C(=O)CCF
H -2.374 1.918 -1.539
H -2.543 0.944 0.759
H 2.435 -2.404 -1.707
C -0.117 -0.356 1.157
H 2.050 -0.240 -0.519
H -1.159 3.065 -0.958
O -0.092 0.555 -1.041
C -1.664 1.521 0.462
C 1.004 -1.094 1.131
H 0.717 -2.102 -1.432
C -0.561 0.559 0.084
C -2.013 2.458 -0.667
H -0.749 -0.395 2.036
H -1.357 2.088 1.344
H 1.586 -3.263 -0.421
F -3.023 3.313 -0.241
H 1.193 -1.719 1.998
C 1.666 -2.309 -0.942
C 2.011 -1.177 0.029
H 2.992 -1.363 0.468